Calculated enthalpies of isomers (gas phase, 298.15 K)

C12H11F3 (±0.2 kcal/mol)

isomer: ΔH relative to the lowest isomer listed (kcal/mol)
- C=C(/C=C/C(F)(F)F)Cc1ccccc1: 0.0
- C=C(/C=C\C(F)(F)F)Cc1ccccc1: 5.8

C11H21F2N3O2SSi (±0.3 kcal/mol)

- CCN([C@@]1(OC)N[C@@](S)(C#N)[C@@]1(F)OCF)[Si](C)(C)C: 2.4
- CCN([C@@]1(OC)N[C@](S)(C#N)[C@@]1(F)OCF)[Si](C)(C)C: 1.9
- CCN([C@@]1(OC)N[C@@](S)(C#N)[C@]1(F)OCF)[Si](C)(C)C: 0.0
- CCN([C@@]1(OC)N[C@](S)(C#N)[C@]1(F)OCF)[Si](C)(C)C: 0.1

C6H9FO4 (±0.5 kcal/mol)

- CC(=O)OCC(=O)C[C@@H](O)F: 11.2
- CC(=O)O[C@@H](CCF)C(=O)O: 1.8
- COC(=O)CC(=O)[C@@H](O)CF: 23.9
- CC(=O)O[C@@H](CF)CC(=O)O: 0.0
- COC(=O)[C@@H](CF)OC(C)=O: 14.2
- CC(=O)OC[C@@H](F)OC(C)=O: 4.1

C6H10BF3O3 (±0.2 kcal/mol)

- OCCOB(O)[C@@H]1C[C@@H]1C(F)(F)F: 2.9
- OCCOB(O)[C@@H]1C[C@H]1C(F)(F)F: 0.0

C14H21NS2 (±0.3 kcal/mol)

- C[C@@H]1CSC[C@@H]2SC[C@@H]3C[C@H](C#N)CCC[C@@]312: 2.1
- C[C@@H]1CSC[C@@H]2SC[C@@H]3C[C@@H](C#N)CCC[C@@]312: 3.9
- C[C@@H]1CSC[C@@H]2SC[C@@H]3C[C@@H](C#N)CCC[C@]312: 3.4
- C[C@@H]1CSC[C@H]2SC[C@@H]3C[C@@H](C#N)CCC[C@]312: 0.0

C13H18FN3O2S (±0.3 kcal/mol)

- O=C(Nc1ccnc(F)c1CCO)[C@@H]1CCN[C@@H](S)C1: 0.9
- O=C(Nc1ccnc(F)c1CCO)[C@@H]1CCN[C@H](S)C1: 0.0

C12H17NO (±0.6 kcal/mol)

- C/N=C(\CCc1ccccc1)COC: 12.6
- C/N=C(/CCCO)Cc1ccccc1: 0.0

C5H9BrNOP (±0.19 kcal/mol)

- CP(C)[C@@H]1C(=O)N[C@@H]1Br: 0.4
- CP(C)[C@@H]1C(=O)N[C@H]1Br: 0.0